**Calculated reaction energies (gas phase, 298.15 K, ±3 kJ/mol)**

reaction	type	reaction enthalpy (kJ/mol)	Gibbs energy of reaction (kJ/mol)	log10 K
Cc1coc(CN)n1 + methane, C = methylamine, CN + Cc1coc(C)n1	exchange of groups with methane	14.8	7.1	-1.2
Cc1coc(CN)n1 + chlorine, ClCl = Cc1coc(C(N)Cl)n1 + hydrogen chloride, Cl	chlorination of a saturated carbon	-131.1	-126.9	22.2
Cc1coc(Cl)n1 + chlorine, ClCl = ClCc1coc(Cl)n1 + hydrogen chloride, Cl	chlorination of a saturated carbon	-104.3	-102.8	18.0
Cc1coc(Cl)n1 + nitric acid, O[N+](=O)[O-] = Cc1nc(Cl)oc1[N+](=O)[O-] + water, O	nitration of the aromatic ring with nitric acid	-94.3	-90.7	15.9
Cc1coc(N(C)C)n1 + chlorine, ClCl = CN(C)c1nc(CCl)co1 + hydrogen chloride, Cl	chlorination of a saturated carbon	-109.2	-107.6	18.9
Cc1coc(N(C)C)n1 + chlorine, ClCl = Cc1coc(N(C)CCl)n1 + hydrogen chloride, Cl	chlorination of a saturated carbon	-133.6	-130.3	22.8